## Calculated isomers (gas phase, 298.15 K)

### C7H10N2O2 (±0.02 eV)

| isomer | ΔH relative to the lowest isomer listed (eV) |
| --- | --- |
| N#CCN[C@H](C(=O)O)C1CC1 | 0.000 |
| CC#CNC(=O)NCC(C)=O | 0.177 |

### C8H12O2 (±0.009 eV)

| isomer | ΔH relative to the lowest isomer listed (eV) |
| --- | --- |
| COC/C=C/C=C/C=C/O | 0.000 |
| COC/C=C/C=C/C=C\O | 0.015 |
| COC/C=C/C=C\C=C\O | 0.056 |
| COC/C=C/C=C\C=C/O | 0.068 |

### C13H20Si (±0.01 eV)

| isomer | ΔH relative to the lowest isomer listed (eV) |
| --- | --- |
| C[Si](C)(C)[C@H]1CC[C@@H]1c1ccccc1 | 0.000 |
| C[Si](C)(C)[C@H]1CC[C@H]1c1ccccc1 | 0.036 |

### C11H18FN3OS (±0.012 eV)

| isomer | ΔH relative to the lowest isomer listed (eV) |
| --- | --- |
| Cc1n[nH]c(OC[C@H]2CCSCC[C@H](F)C2)n1 | 0.000 |
| Cc1n[nH]c(OC[C@H]2CCSCC[C@@H](F)C2)n1 | 0.005 |

### C9H12O3 (±0.01 eV)

| isomer | ΔH relative to the lowest isomer listed (eV) |
| --- | --- |
| C=CO[C@H](/C=C/C=O)CC(C)=O | 0.000 |
| C=CO[C@H](/C=C\C=O)CC(C)=O | 0.083 |

### C10H12N2O2 (±0.03 eV)

| isomer | ΔH relative to the lowest isomer listed (eV) |
| --- | --- |
| NC[C@H]1C[C@@H]1c1ccc([N+](=O)[O-])cc1 | 0.000 |
| CC[C@H]1CN1c1ccc([N+](=O)[O-])cc1 | 0.185 |

### C9H16F4NO2P (±0.012 eV)

| isomer | ΔH relative to the lowest isomer listed (eV) |
| --- | --- |
| CC(C)C[P@](CF)[C@H]1NCO[C@H]1OC(F)(F)F | 0.000 |
| CC(C)C[P@](CF)[C@@H]1NCO[C@H]1OC(F)(F)F | 0.012 |
| CC(C)C[P@](CF)[C@H]1NCO[C@@H]1OC(F)(F)F | 0.020 |
| CC(C)C[P@](CF)[C@@H]1NCO[C@@H]1OC(F)(F)F | 0.047 |

### C8H12N4O6S (±0.04 eV)

| isomer | ΔH relative to the lowest isomer listed (eV) |
| --- | --- |
| CS(=O)(=O)[C@H]1C[C@H](O)N(C(=O)Cc2nnon2)CO1 | 0.000 |
| CCNS(=O)(=O)c1c(C(=O)OC[N+](=O)[O-])n[nH]c1C | 0.215 |